# Electron affinities of radicals, calculated (isolated molecules, 298.15 K, machine-learned potential, ±2 kJ/mol)

radical                anion                   electron affinity (kJ/mol)
N#C[CH]Oc1cccc(C=O)c1  N#C[CH-]Oc1cccc(C=O)c1  190
COC[N]C(=O)CC(F)(F)F   COC[N-]C(=O)CC(F)(F)F   319
COCNC(=O)[CH]C(F)(F)F  COCNC(=O)[CH-]C(F)(F)F  263
[C]#Cc1ncc(CN)cn1      [C-]#Cc1ncc(CN)cn1      338
C#Cc1ncc(C[NH])cn1     C#Cc1ncc(C[NH-])cn1     150